# Computed conformers (isolated molecules, atoms numbered as in the SMILES, hydrogens last, ±0.4 kJ/mol)

## C#Cc1cc(/C=N\O)c(C)c(OC(F)(F)F)c1/C=N\O

conformer: shape | relative energy (kJ/mol)
1: C4-C5-C6-N7 37°; C6-N7-O8-H24 176°; C9-C11-O12-C13 -92°; C11-O12-C13-F14 180°; C11-C17-C18-N19 62° | 0.00
2: C4-C5-C6-N7 -123°; C6-N7-O8-H24 178°; C9-C11-O12-C13 -94°; C11-O12-C13-F14 60°; C11-C17-C18-N19 63° | 0.61
3: C4-C5-C6-N7 -38°; C6-N7-O8-H24 -177°; C9-C11-O12-C13 -93°; C11-O12-C13-F14 -179°; C11-C17-C18-N19 62° | 1.30
4: C4-C5-C6-N7 115°; C6-N7-O8-H24 -178°; C9-C11-O12-C13 -96°; C11-O12-C13-F14 -61°; C11-C17-C18-N19 61° | 4.87

## CP(C)c1cccc(-c2cccs2)c1

1: C1-P2-C4-C5 -125°; C7-C8-C9-C10 28° | 0.00
2: C1-P2-C4-C5 -51°; C7-C8-C9-C10 153° | 0.39
3: C1-P2-C4-C5 -174°; C7-C8-C9-C10 25° | 0.48
4: C1-P2-C4-C5 -75°; C7-C8-C9-C10 -27° | 0.51

## CO[C@H](N)Cc1ccc([N+](=O)[O-])cc1

1: C1-O2-C3-N4 -66°; O2-C3-N4-H19 -54°; O2-C3-C5-C6 68°; C3-C5-C6-C7 96°; C8-C9-N10-O11 1° | 0.00
2: C1-O2-C3-N4 -72°; O2-C3-N4-H19 -54°; O2-C3-C5-C6 -63°; C3-C5-C6-C7 84°; C8-C9-N10-O11 180° | 1.95
3: C1-O2-C3-N4 -161°; O2-C3-N4-H19 56°; O2-C3-C5-C6 66°; C3-C5-C6-C7 -81°; C8-C9-N10-O11 -179° | 3.35
4: C1-O2-C3-N4 -158°; O2-C3-N4-H19 -55°; O2-C3-C5-C6 -163°; C3-C5-C6-C7 -76°; C8-C9-N10-O11 1° | 6.92

## C=C[C@H](O/C=C/Cl)c1ccncc1

1: C1-C2-C3-O4 129°; C2-C3-O4-C5 163°; C3-O4-C5-C6 5°; C2-C3-C8-C9 -92° | 0.00
2: C1-C2-C3-O4 -1°; C2-C3-O4-C5 165°; C3-O4-C5-C6 4°; C2-C3-C8-C9 -95° | 0.82
3: C1-C2-C3-O4 -131°; C2-C3-O4-C5 77°; C3-O4-C5-C6 -2°; C2-C3-C8-C9 -63° | 2.53
4: C1-C2-C3-O4 -122°; C2-C3-O4-C5 68°; C3-O4-C5-C6 -159°; C2-C3-C8-C9 116° | 4.32
5: C1-C2-C3-O4 5°; C2-C3-O4-C5 82°; C3-O4-C5-C6 -9°; C2-C3-C8-C9 77° | 4.68